# Bonds broken and formed, computed (gas phase, 298.15 K, bond dissociation enthalpies in kcal/mol, machine-learned potential, ±0.5 kcal/mol)

CC(C)(C)C=CC(F)C=O + hydrogen, [H][H] → CC(C)(C)C=CCF + formaldehyde, C=O; broken C-C in CC(C)(C)C=CC(F)C=O 67.4, H-H in hydrogen, [H][H] 104.1; formed C-H in CC(C)(C)C=CCF 85.0, C-H in formaldehyde, C=O 88.1; ΔH 171.5 - 173.1 = -1.6 kcal/mol

CCc1ccc(C(C)(C)C)cn1 + chloromethane, CCl → methane, C + CCc1ncc(C(C)(C)C)cc1Cl; broken H-C in CCc1ccc(C(C)(C)C)cn1 112.3, C-Cl in chloromethane, CCl 83.6; formed H-C in methane, C 104.7, C-Cl in CCc1ncc(C(C)(C)C)cc1Cl 96.4; ΔH 195.9 - 201.1 = -5.2 kcal/mol